## Conformers (computed, isolated molecules, atoms numbered as in the SMILES, hydrogens last, from a machine-learned potential, ±0.4 kJ/mol)

### N#CC[C@H](O)CC(=O)CCO

conformer: shape | ΔE (kJ/mol)
- 1: C2-C3-C4-O5 -178°; C3-C4-O5-H15 175°; C3-C4-C6-C7 180°; C4-C6-C7-O8 -8°; C6-C7-C9-C10 174°; hydrogen bond O5-H···O8 2.08 Å; hydrogen bond O11-H···O8 2.20 Å | 0.0
- 2: C2-C3-C4-O5 -178°; C3-C4-O5-H15 163°; C3-C4-C6-C7 175°; C4-C6-C7-O8 -119°; C6-C7-C9-C10 -126°; hydrogen bond O5-H···O11 1.93 Å | 8.2
- 3: C2-C3-C4-O5 68°; C3-C4-O5-H15 177°; C3-C4-C6-C7 -180°; C4-C6-C7-O8 -7°; C6-C7-C9-C10 -106°; hydrogen bond O5-H···O8 2.06 Å | 8.7
- 4: C2-C3-C4-O5 179°; C3-C4-O5-H15 175°; C3-C4-C6-C7 178°; C4-C6-C7-O8 -3°; C6-C7-C9-C10 -37°; hydrogen bond O5-H···O8 2.07 Å | 9.6
- 5: C2-C3-C4-O5 -179°; C3-C4-O5-H15 -72°; C3-C4-C6-C7 63°; C4-C6-C7-O8 21°; C6-C7-C9-C10 -170°; hydrogen bond O5-H···O8 2.03 Å | 11.2

### N#CC[C@H](O)CC(=O)Cc1ccc(N)cc1

- 1: C2-C3-C4-O5 -174°; C3-C4-O5-H20 -165°; C3-C4-C6-C7 -174°; C4-C6-C7-O8 -57°; C6-C7-C9-C10 -65°; hydrogen bond O5-H···O8 2.01 Å | 0.0
- 2: C2-C3-C4-O5 -180°; C3-C4-O5-H20 -73°; C3-C4-C6-C7 62°; C4-C6-C7-O8 20°; C6-C7-C9-C10 -50°; hydrogen bond O5-H···O8 2.03 Å | 2.9
- 3: C2-C3-C4-O5 69°; C3-C4-O5-H20 179°; C3-C4-C6-C7 -179°; C4-C6-C7-O8 -12°; C6-C7-C9-C10 -75°; hydrogen bond O5-H···O8 2.04 Å | 3.1
- 4: C2-C3-C4-O5 -58°; C3-C4-O5-H20 63°; C3-C4-C6-C7 -66°; C4-C6-C7-O8 -18°; C6-C7-C9-C10 -79° | 8.2
- 5: C2-C3-C4-O5 -178°; C3-C4-O5-H20 -71°; C3-C4-C6-C7 63°; C4-C6-C7-O8 17°; C6-C7-C9-C10 177°; hydrogen bond O5-H···O8 2.03 Å | 9.3

### N#CCCC(=O)CC(O)O

- 1: C2-C3-C4-C5 -180°; C3-C4-C5-O6 -1°; C4-C5-C7-C8 -115°; C5-C7-C8-O9 57°; C7-C8-O9-H18 -173°; hydrogen bond O10-H···O6 2.03 Å | 0.0
- 2: C2-C3-C4-C5 -70°; C3-C4-C5-O6 -5°; C4-C5-C7-C8 -110°; C5-C7-C8-O9 -65°; C7-C8-O9-H18 42°; hydrogen bond O9-H···O6 2.07 Å | 4.0
- 3: C2-C3-C4-C5 179°; C3-C4-C5-O6 -3°; C4-C5-C7-C8 -105°; C5-C7-C8-O9 -176°; C7-C8-O9-H18 -59° | 8.7

### N#Cc1ccc([C@H](O)CC(=O)CCCl)cc1

- 1: C5-C6-C7-O8 -164°; C6-C7-O8-H20 174°; C6-C7-C9-C10 -178°; C7-C9-C10-O11 -4°; C9-C10-C12-C13 -121°; hydrogen bond O8-H···O11 2.09 Å | 0.0
- 2: C5-C6-C7-O8 -162°; C6-C7-O8-H20 175°; C6-C7-C9-C10 -178°; C7-C9-C10-O11 -8°; C9-C10-C12-C13 176°; hydrogen bond O8-H···O11 2.08 Å | 1.1
- 3: C5-C6-C7-O8 18°; C6-C7-O8-H20 177°; C6-C7-C9-C10 -179°; C7-C9-C10-O11 -8°; C9-C10-C12-C13 138°; hydrogen bond O8-H···O11 2.05 Å | 1.3
- 4: C5-C6-C7-O8 -158°; C6-C7-O8-H20 178°; C6-C7-C9-C10 -178°; C7-C9-C10-O11 -10°; C9-C10-C12-C13 42°; hydrogen bond O8-H···O11 2.05 Å | 5.1

### N#Cc1ccc([C@H](O)CC(=O)CCN)cc1

- 1: C5-C6-C7-O8 19°; C6-C7-O8-H20 175°; C6-C7-C9-C10 -178°; C7-C9-C10-O11 -5°; C9-C10-C12-C13 -175°; hydrogen bond O8-H···O11 2.07 Å | 0.0
- 2: C5-C6-C7-O8 -166°; C6-C7-O8-H20 175°; C6-C7-C9-C10 -179°; C7-C9-C10-O11 -2°; C9-C10-C12-C13 -46°; hydrogen bond O8-H···O11 2.07 Å | 3.0
- 3: C5-C6-C7-O8 18°; C6-C7-O8-H20 177°; C6-C7-C9-C10 -177°; C7-C9-C10-O11 -9°; C9-C10-C12-C13 180°; hydrogen bond O8-H···O11 2.05 Å | 4.7
- 4: C5-C6-C7-O8 -163°; C6-C7-O8-H20 176°; C6-C7-C9-C10 -178°; C7-C9-C10-O11 -7°; C9-C10-C12-C13 179°; hydrogen bond O8-H···O11 2.05 Å | 7.0
- 5: C5-C6-C7-O8 -163°; C6-C7-O8-H20 177°; C6-C7-C9-C10 -177°; C7-C9-C10-O11 -12°; C9-C10-C12-C13 174°; hydrogen bond O8-H···O11 2.04 Å | 9.5

### N#Cc1ccc(CC(=O)C[C@H](O)CC(=O)O)cc1

- 1: C5-C6-C7-C8 -82°; C6-C7-C8-O9 11°; C7-C8-C10-C11 102°; C8-C10-C11-O12 -62°; C10-C11-O12-H26 177°; hydrogen bond O12-H···O15 2.06 Å | 0.0
- 2: C5-C6-C7-C8 -112°; C6-C7-C8-O9 -101°; C7-C8-C10-C11 -163°; C8-C10-C11-O12 -59°; C10-C11-O12-H26 55°; hydrogen bond O12-H···O9 1.98 Å; hydrogen bond O16-H···O12 1.81 Å | 1.2
- 3: C5-C6-C7-C8 86°; C6-C7-C8-O9 -2°; C7-C8-C10-C11 149°; C8-C10-C11-O12 67°; C10-C11-O12-H26 -54°; hydrogen bond O12-H···O9 2.06 Å | 2.3
- 4: C5-C6-C7-C8 -112°; C6-C7-C8-O9 -31°; C7-C8-C10-C11 172°; C8-C10-C11-O12 -169°; C10-C11-O12-H26 176°; hydrogen bond O12-H···O15 2.08 Å | 2.4
- 5: C5-C6-C7-C8 -111°; C6-C7-C8-O9 -99°; C7-C8-C10-C11 -169°; C8-C10-C11-O12 -61°; C10-C11-O12-H26 61°; hydrogen bond O12-H···O9 2.06 Å | 3.2